# Reaction thermochemistry, computed (gas phase, 298.15 K, ±0.02 to 0.05 eV)

| reaction | ΔH (eV) |
| --- | --- |
| O=C(O)c1nncc(B(O)O)c1C(F)F + O[N+](=O)[O-] -> O=C(O)c1nnc([N+](=O)[O-])c(B(O)O)c1C(F)F + O | -1.013 |
| O=C(O)c1nncc(B(O)O)c1C(F)F + ClCl -> O=C(O)c1nncc(B(O)O)c1C(F)(F)Cl + Cl | -1.032 |
| O=C(O)c1nncc(B(O)O)c1C(F)F + CN -> CNC(=O)c1nncc(B(O)O)c1C(F)F + O | -0.646 |
| O=C(O)c1nncc(B(O)O)c1C(F)F + ClCl -> O=C(O)c1nnc(Cl)c(B(O)O)c1C(F)F + Cl | -1.098 |
| O=C(O)c1nncc(B(O)O)c1C(F)F + CO -> COC(=O)c1nncc(B(O)O)c1C(F)F + O | -0.034 |
| O=C(O)c1nncc(B(O)O)c1C(F)F -> OB(O)c1cnncc1C(F)F + O=C=O | -0.322 |
| O=C(O)c1nncc(B(O)O)c1C(F)F + C -> Cc1c(B(O)O)cnnc1C(=O)O + FCF | -0.006 |
| O=C(O)c1nncc(B(O)O)c1C(F)F + C -> Cc1nncc(B(O)O)c1C(F)F + O=CO | 0.248 |
| O=C(O)c1nnco1 + C -> Cc1nnco1 + O=CO | -0.071 |
| O=C(O)c1nnco1 -> c1nnco1 + O=C=O | -0.468 |
| O=C(O)c1nnco1 + ClCl -> O=C(O)c1nnc(Cl)o1 + Cl | -1.027 |
| O=C(O)c1nnco1 + CN -> CNC(=O)c1nnco1 + O | -0.537 |
| O=C(O)c1nnco1 + O[N+](=O)[O-] -> O=C(O)c1nnc([N+](=O)[O-])o1 + O | -0.568 |
| O=C(O)c1nnco1 + CO -> COC(=O)c1nnco1 + O | -0.223 |
| O=C(O)c1nncs1 + CO -> COC(=O)c1nncs1 + O | -0.167 |
| O=C(O)c1nncs1 + O[N+](=O)[O-] -> O=C(O)c1nnc([N+](=O)[O-])s1 + O | -0.768 |
| O=C(O)c1nncs1 + C -> Cc1nncs1 + O=CO | 0.159 |
| O=C(O)c1nncs1 -> c1nncs1 + O=C=O | -0.326 |
| O=C(O)c1nncs1 + CN -> CNC(=O)c1nncs1 + O | -0.515 |
| O=C(O)c1nncs1 + ClCl -> O=C(O)c1nnc(Cl)s1 + Cl | -1.074 |
| O=C(O)c1nnno1 + CO -> COC(=O)c1nnno1 + O | -0.269 |
| O=C(O)c1nnno1 -> c1nnno1 + O=C=O | -0.614 |
| O=C(O)c1nnno1 + C -> Cc1nnno1 + O=CO | -0.246 |
| O=C(O)c1nnno1 + CN -> CNC(=O)c1nnno1 + O | -0.597 |
| O=C(O)c1nnsn1 -> c1nnsn1 + O=C=O | -0.523 |
| O=C(O)c1nnsn1 + CO -> COC(=O)c1nnsn1 + O | -0.245 |
| O=C(O)c1nnsn1 + CN -> CNC(=O)c1nnsn1 + O | -0.535 |
| O=C(O)c1noc2ccccc12 + CN -> CNC(=O)c1noc2ccccc12 + O | -0.494 |
| O=C(O)c1noc2ccccc12 + CO -> COC(=O)c1noc2ccccc12 + O | -0.215 |
| O=C(O)c1noc2ccccc12 + ClCl -> O=C(O)c1noc2ccc(Cl)cc12 + Cl | -1.200 |
| O=C(O)c1noc2ccccc12 + C -> Cc1noc2ccccc12 + O=CO | 0.143 |
| O=C(O)c1noc2ccccc12 + O[N+](=O)[O-] -> O=C(O)c1noc2c([N+](=O)[O-])cccc12 + O | -1.027 |
| O=C(O)c1noc2ccccc12 + ClCl -> O=C(O)c1noc2cc(Cl)ccc12 + Cl | -1.220 |
| O=C(O)c1noc2ccccc12 -> c1ccc2oncc2c1 + O=C=O | -0.319 |
| O=C(O)c1noc2ccccc12 + O[N+](=O)[O-] -> O=C(O)c1noc2cccc([N+](=O)[O-])c12 + O | -0.966 |
| O=C(O)c1oc(NCc2ccccc2)c2ccccc12 + ClCl -> O=C(O)c1oc(NCc2ccccc2)c2cc(Cl)ccc12 + Cl | -1.255 |
| O=C(O)c1oc(NCc2ccccc2)c2ccccc12 -> c1ccc(CNc2occ3ccccc23)cc1 + O=C=O | 0.038 |
| O=C(O)c1oc(NCc2ccccc2)c2ccccc12 + O[N+](=O)[O-] -> O=C(O)c1oc(NCc2ccccc2)c2ccc([N+](=O)[O-])cc12 + O | -1.307 |
| O=C(O)c1oc(NCc2ccccc2)c2ccccc12 + CO -> COC(=O)c1oc(NCc2ccccc2)c2ccccc12 + O | -0.186 |
| O=C(O)c1oc(NCc2ccccc2)c2ccccc12 + C -> Cc1oc(NCc2ccccc2)c2ccccc12 + O=CO | 0.536 |
| O=C(O)c1oc(NCc2ccccc2)c2ccccc12 + O[N+](=O)[O-] -> O=C(O)c1oc(NCc2ccccc2)c2cccc([N+](=O)[O-])c12 + O | -1.006 |
| O=C(O)c1oc(NCc2ccccc2)c2ccccc12 + C -> CNc1oc(C(=O)O)c2ccccc12 + Cc1ccccc1 | 0.203 |
| O=C(O)c1oc(NCc2ccccc2)c2ccccc12 + CN -> CNC(=O)c1oc(NCc2ccccc2)c2ccccc12 + O | -0.275 |
| O=C(O)c1ocnc1Br -> Brc1cocn1 + O=C=O | -0.342 |
| O=C(O)c1ocnc1Br + ClCl -> O=C(O)c1oc(Cl)nc1Br + Cl | -1.093 |
| O=C(O)c1ocnc1Br + Cl -> O=C(O)c1ocnc1Cl + Br | 0.037 |
| O=C(O)c1ocnc1Br + CN -> CNC(=O)c1ocnc1Br + O | -0.399 |
| O=C(O)c1ocnc1Br + CO -> COC(=O)c1ocnc1Br + O | -0.232 |
| O=C(O)c1ocnc1Br + O[N+](=O)[O-] -> O=C(O)c1oc([N+](=O)[O-])nc1Br + O | -0.711 |